# Bond lengths and angles (computed, isolated molecules, atoms numbered as in the SMILES, hydrogens last)

## COc1cnc(NC[C@@]23CCCC[C@H]2CCC3)nc1

bond: length (Å)
C1-O2: 1.414
O2-C3: 1.362
C3:C4: 1.398
C4:N5: 1.319
N5:C6: 1.353
C6-N7: 1.360
N7-C8: 1.446
C8-C9: 1.542
C9-C10: 1.525
C10-C11: 1.533
C11-C12: 1.530
C12-C13: 1.531
C13-C14: 1.517
C14-C15: 1.528
C15-C16: 1.551
C16-C17: 1.547
C6:N18: 1.331
N18:C19: 1.341
C19:C3: 1.383
C14-C9: 1.538
C17-C9: 1.532
C1-H20: 1.084
C1-H21: 1.092
C1-H22: 1.092
C4-H23: 1.083
N7-H24: 1.004
C8-H25: 1.091
C8-H26: 1.086
C10-H27: 1.093
C10-H28: 1.095
C11-H29: 1.092
C11-H30: 1.091
C12-H31: 1.095
C12-H32: 1.091
C13-H33: 1.092
C13-H34: 1.093
C14-H35: 1.099
C15-H36: 1.089
C15-H37: 1.091
C16-H38: 1.090
C16-H39: 1.089
C17-H40: 1.092
C17-H41: 1.091
C19-H42: 1.081

angle: value (degrees)
C1-O2-C3: 115.7
O2-C3-C4: 117.1
O2-C3-C19: 126.7
C4-C3-C19: 116.2
C3-C4-N5: 122.9
C4-N5-C6: 116.3
N5-C6-N7: 115.0
N5-C6-N18: 125.7
N7-C6-N18: 119.3
C6-N7-C8: 124.8
N7-C8-C9: 113.4
C8-C9-C10: 111.1
C8-C9-C14: 111.3
C8-C9-C17: 109.3

## c1ccc([C@@H]2O[C@H]2C2CCC2)cc1

bond: length (Å)
C1:C2: 1.392
C2:C3: 1.389
C3:C4: 1.394
C4-C5: 1.483
C5-O6: 1.431
O6-C7: 1.432
C7-C8: 1.489
C8-C9: 1.547
C9-C10: 1.544
C10-C11: 1.544
C4:C12: 1.393
C12:C13: 1.391
C13:C1: 1.390
C7-C5: 1.469
C11-C8: 1.547
C1-H14: 1.081
C2-H15: 1.081
C3-H16: 1.081
C5-H17: 1.086
C7-H18: 1.089
C8-H19: 1.091
C9-H20: 1.091
C9-H21: 1.087
C10-H22: 1.087
C10-H23: 1.089
C11-H24: 1.087
C11-H25: 1.091
C12-H26: 1.083
C13-H27: 1.081

angle: value (degrees)
C2-C1-C13: 119.7
C1-C2-C3: 120.3
C2-C3-C4: 120.1
C3-C4-C5: 120.8
C3-C4-C12: 119.4
C5-C4-C12: 119.8
C4-C5-O6: 117.0
C4-C5-C7: 121.8
O6-C5-C7: 59.1
C5-O6-C7: 61.7
O6-C7-C8: 117.2
O6-C7-C5: 59.1
C8-C7-C5: 122.5
C7-C8-C9: 118.7

## CC(C)(C)[C@@H]([N@@]1C[C@@H]1N)[Si](C)(C)CNc1csnn1

bond: length (Å)
C1-C2: 1.531
C2-C3: 1.529
C2-C4: 1.529
C2-C5: 1.551
C5-N6: 1.476
N6-C7: 1.478
C7-C8: 1.467
C8-N9: 1.419
C5-Si10: 1.923
Si10-C11: 1.871
Si10-C12: 1.871
Si10-C13: 1.893
C13-N14: 1.451
N14-C15: 1.369
C15:C16: 1.377
C16:S17: 1.691
S17:N18: 1.672
N18:N19: 1.288
C8-N6: 1.474
N19:C15: 1.373
C1-H20: 1.088
C1-H21: 1.091
C1-H22: 1.091
C3-H23: 1.091
C3-H24: 1.091
C3-H25: 1.090
C4-H26: 1.087
C4-H27: 1.091
C4-H28: 1.092
C5-H29: 1.106
C7-H30: 1.083
C7-H31: 1.082
C8-H32: 1.083
N9-H33: 1.011
N9-H34: 1.011
C11-H35: 1.089
C11-H36: 1.092
C11-H37: 1.091
C12-H38: 1.092
C12-H39: 1.089
C12-H40: 1.091
C13-H41: 1.098
C13-H42: 1.099
N14-H43: 1.015
C16-H44: 1.075

angle: value (degrees)
C1-C2-C3: 107.8
C1-C2-C4: 107.4
C1-C2-C5: 111.1
C3-C2-C4: 109.8
C3-C2-C5: 111.5
C4-C2-C5: 109.2
C2-C5-N6: 110.8
C2-C5-Si10: 117.1
N6-C5-Si10: 105.3
C5-N6-C7: 116.0
C5-N6-C8: 118.6
C7-N6-C8: 59.6
N6-C7-C8: 60.1
C7-C8-N9: 121.2

## C[S@@](=O)CC(=O)CC(O)O

bond: length (Å)
C1-S2: 1.793
S2=O3: 1.491
S2-C4: 1.822
C4-C5: 1.513
C5=O6: 1.211
C5-C7: 1.510
C7-C8: 1.522
C8-O9: 1.396
C8-O10: 1.407
C1-H11: 1.088
C1-H12: 1.087
C1-H13: 1.088
C4-H14: 1.089
C4-H15: 1.090
C7-H16: 1.091
C7-H17: 1.089
C8-H18: 1.090
O9-H19: 0.973
O10-H20: 0.960

angle: value (degrees)
C1-S2-O3: 107.2
C1-S2-C4: 97.8
O3-S2-C4: 107.7
S2-C4-C5: 113.0
C4-C5-O6: 120.2
C4-C5-C7: 117.6
O6-C5-C7: 122.2
C5-C7-C8: 110.9
C7-C8-O9: 112.4
C7-C8-O10: 105.5
O9-C8-O10: 112.1

## CN(C)CCSc1cncs1

bond: length (Å)
C1-N2: 1.451
N2-C3: 1.450
N2-C4: 1.449
C4-C5: 1.520
C5-S6: 1.817
S6-C7: 1.743
C7:C8: 1.369
C8:N9: 1.369
N9:C10: 1.305
C10:S11: 1.716
S11:C7: 1.725
C1-H12: 1.089
C1-H13: 1.102
C1-H14: 1.089
C3-H15: 1.088
C3-H16: 1.102
C3-H17: 1.088
C4-H18: 1.105
C4-H19: 1.091
C5-H20: 1.090
C5-H21: 1.089
C8-H22: 1.078
C10-H23: 1.079

angle: value (degrees)
C1-N2-C3: 110.5
C1-N2-C4: 109.6
C3-N2-C4: 111.9
N2-C4-C5: 114.6
C4-C5-S6: 114.9
C5-S6-C7: 100.5
S6-C7-C8: 127.6
S6-C7-S11: 123.5
C8-C7-S11: 108.9
C7-C8-N9: 116.2
C8-N9-C10: 110.0
N9-C10-S11: 115.5
C10-S11-C7: 89.4

## CCC[C@@H]1CNCC[C@]1(C)N

bond: length (Å)
C1-C2: 1.522
C2-C3: 1.525
C3-C4: 1.529
C4-C5: 1.526
C5-N6: 1.458
N6-C7: 1.457
C7-C8: 1.517
C8-C9: 1.532
C9-C10: 1.529
C9-N11: 1.470
C9-C4: 1.546
C1-H12: 1.091
C1-H13: 1.089
C1-H14: 1.091
C2-H15: 1.091
C2-H16: 1.093
C3-H17: 1.095
C3-H18: 1.093
C4-H19: 1.096
C5-H20: 1.089
C5-H21: 1.099
N6-H22: 1.011
C7-H23: 1.098
C7-H24: 1.090
C8-H25: 1.094
C8-H26: 1.092
C10-H27: 1.092
C10-H28: 1.089
C10-H29: 1.091
N11-H30: 1.013
N11-H31: 1.013

angle: value (degrees)
C1-C2-C3: 111.9
C2-C3-C4: 114.2
C3-C4-C5: 110.7
C3-C4-C9: 113.0
C5-C4-C9: 110.8
C4-C5-N6: 110.5
C5-N6-C7: 110.7
N6-C7-C8: 108.3
C7-C8-C9: 113.0
C8-C9-C10: 108.1
C8-C9-N11: 107.6
C8-C9-C4: 109.2
C10-C9-N11: 112.1
C10-C9-C4: 111.0